Isomers, computed (isolated molecules, 298.15 K, from a machine-learned potential, ±0.5 kcal/mol)

C6H10N2O3

isomer: enthalpy above the lowest of these (kcal/mol)
- CC(=O)N[C@H]1C[C@@H](N)C(=O)O1: 0.0
- CN(/C=C/C(=O)O)CC(N)=O: 7.7
- CN1CC[C@H]([N+](=O)[O-])CC1=O: 69.5
- CN(C)/C=C/C(=O)C[N+](=O)[O-]: 98.3
- C=CN1CCO[C@H]([N+](=O)[O-])C1: 107.2
- O=[N+]([O-])[C@H]1CC[C@H](/C=N/O)C1: 113.0

C8H10O2

- OCCOc1ccccc1: 0.0
- CC(C)c1cocc1C=O: 4.9
- O=C(O)/C=C/C=C/C1CC1: 14.9
- CC#CC[C@H](C=O)C(C)=O: 31.3
- C=C[C@H](C#CC)OC(C)=O: 33.7
- C#CC/C=C/COC(C)=O: 35.0